Geometry, computed (isolated molecules, Å, at the energy minimum)

**CC(=O)N[C@H]1CCCC[C@H]2CCS[C@H]21, C11H19NOS**

33
C11H19NOS
H -4.8717 -0.3753 -1.6759
S 0.6699 1.3059 -1.5864
C 2.1331 2.0729 -0.8236
H 0.0775 -3.0958 1.2045
H 2.3251 3.0243 -1.3129
O -3.2792 0.5468 0.3392
H -3.5955 -0.0828 -2.8719
H 0.9066 -1.3722 -1.1556
C 0.1457 -1.7323 -0.4611
H 2.7846 0.1223 1.9277
H 2.0280 -2.0064 2.4409
H -1.2618 -0.7553 0.8602
C 2.0005 -0.2084 1.2431
C -4.0067 0.2385 -1.9175
H -0.8533 1.5173 0.2452
H 0.5528 1.1343 2.0406
H -4.3408 1.2699 -1.9958
H 0.5117 -1.1482 2.4644
H -0.4447 -2.4742 -1.0013
C -0.0661 0.7971 0.0216
N -1.8356 -0.4576 -1.0776
C 1.3278 -1.4603 1.8078
H 2.6670 2.4069 1.2572
H 1.1175 3.0985 0.7633
C 1.0373 0.9682 1.0739
H -1.6275 -0.6781 -2.0353
H 3.0005 1.4290 -0.9585
C 1.7768 2.2367 0.6494
C -3.0192 0.1391 -0.7816
H 1.6152 -3.0377 0.3737
C -0.7666 -0.5652 -0.0946
H 2.4957 -0.4412 0.2965
C 0.7956 -2.4167 0.7407

Rotational constants (GHz): 0.841, 0.480, 0.378

**CC(=O)N[C@H]1CCCC[C@H]2CCS[C@@H]21, C11H19NOS**

33
C11H19NOS
H 0.5422 -0.4364 1.4438
H 4.0999 0.7544 0.9453
H -0.1113 -4.6101 -0.3454
C -1.7486 -0.1396 -0.1730
S 2.3966 -0.6103 -0.0836
C -0.3300 -0.6169 -0.4945
H -1.4029 1.5434 -1.4443
H -3.0205 1.4726 -0.8122
H 3.4838 1.4864 -0.5427
H 0.8050 1.8851 -0.4853
C -1.6263 2.3443 0.5501
H -2.4553 2.4119 1.2573
H 2.3959 2.8169 1.1610
H -1.9734 -0.3251 0.8818
H -1.5464 3.3278 0.0825
O -1.2221 -2.3612 -2.4590
C 3.2022 0.9631 0.3690
H -0.5605 1.3791 2.1685
H 0.2451 -2.5049 0.3139
H -0.0155 2.9950 1.8043
C -0.3938 -4.3157 -1.3541
C 0.7302 -0.0523 0.4345
H -2.4186 -0.7651 -0.7613
C -0.6704 -2.8382 -1.4816
H -1.2782 -4.8658 -1.6627
C -1.9751 1.3269 -0.5386
H -0.0995 -0.3206 -1.5208
N -0.2466 -2.0684 -0.4454
C 0.8055 1.4724 0.5298
C -0.3465 2.0625 1.3423
H 2.1517 1.4088 2.1969
H 0.4165 -4.5703 -2.0350
C 2.1667 1.7505 1.1586

Rotational constants (GHz): 0.816, 0.476, 0.324

**CC(=O)N[C@H]1CCCC[C@@H]2CCS[C@H]21, C11H19NOS**

33
C11H19NOS
C -2.1161 1.7649 -1.4245
H 0.3732 -3.3646 0.8980
C 0.7675 -2.6859 0.1399
H 1.9209 -0.0587 -0.6962
C 1.5376 0.4112 2.3946
H -0.2108 2.7165 0.5473
H 1.6565 -1.7245 2.4322
H 2.3895 0.5408 3.0652
H 0.5235 1.6511 -1.3717
S 0.5443 -1.3599 -2.1306
H 0.6482 0.3765 3.0302
H -1.0686 -2.7737 -1.0055
H 2.6836 -0.9854 1.2220
C 0.0663 0.9807 -0.6365
N -1.3113 0.7332 -1.0392
C 0.8678 -0.3322 -0.6395
H 2.2632 1.6868 0.7971
H -0.3487 -1.0651 0.9802
H -3.3787 1.6448 -3.1256
C 0.0090 -2.8025 -1.1676
H -1.4628 -0.1426 -1.5176
H 0.2550 -3.6994 -1.7309
H -0.6941 1.2439 1.3466
C 0.6632 -1.2323 0.5957
C 1.4152 1.6336 1.4864
C 0.0888 1.6865 0.7254
H 1.8171 -2.9379 -0.0288
H -3.6141 0.2920 -2.0022
H -4.2264 1.9128 -1.6092
C -3.4165 1.3590 -2.0760
C 1.6925 -0.9285 1.6840
H 1.4847 2.5237 2.1127
O -1.8194 2.9352 -1.2559

Rotational constants (GHz): 0.763, 0.515, 0.348

**CC(=O)N[C@H]1CCCC[C@H]2CS[C@H](Cn3cnnn3)[C@H]21, C13H21N5OS**

41
C13H21N5OS
C 2.8859 0.7172 0.6865
H -2.7519 -2.6064 -2.4643
H 3.6327 -1.2640 0.4057
H -2.9527 0.1490 -2.5853
H 0.4890 0.3677 -1.5552
H 0.5440 0.8182 2.2906
H -1.4389 0.9556 -3.0194
H -0.1086 2.3283 -0.1205
N 0.1522 -2.3695 -3.7264
H 2.0894 2.7041 0.6164
H 2.7266 -0.6719 -0.9678
C -1.4593 1.7191 3.5557
H -2.3384 1.0787 3.6076
H 2.1113 1.8828 -0.9317
H 3.8928 1.0873 0.4860
N -0.1019 -1.1271 -3.4835
H 1.6840 -2.4988 0.6414
H -0.6442 1.2502 4.1033
C 1.9045 1.7430 0.1324
S -2.4703 -0.8192 0.0964
H -1.9305 1.3672 -0.6790
H 1.3973 -1.1641 1.7201
C 0.1989 -1.1600 -0.0797
H -1.7097 2.6702 4.0172
N -0.8877 -3.1598 -3.3539
C -1.1392 1.9559 2.1015
C -0.0554 0.2665 -0.6119
H -0.8586 -1.2457 1.8176
N -0.0130 1.3448 1.6427
H 2.8029 0.6670 1.7777
H 0.1969 -1.8060 -0.9612
C -1.8768 0.1566 -2.4230
C -0.9849 -1.5843 0.7900
N -1.3340 -1.0837 -2.9412
C -1.5630 0.3745 -0.9409
C 0.4096 1.4459 0.2571
C 1.5133 -1.4210 0.6616
C -1.7929 -2.3404 -2.8668
H -1.1073 -2.6663 0.7933
C 2.7451 -0.6952 0.1253
O -1.8574 2.6338 1.3856

Rotational constants (GHz): 0.488, 0.262, 0.212

**CC(=O)N[C@H]1CCCC[C@H]2CS[C@H](Cn3cnnn3)[C@@H]21, C13H21N5OS**

41
C13H21N5OS
N 1.2660 -2.4886 3.2668
C -1.0222 0.2152 -0.2430
H 1.0581 -1.5854 0.4478
C 1.5854 -1.3619 -1.6296
C 0.5072 0.4373 -0.1362
C -2.7503 3.5033 -1.0956
C -2.0950 2.4399 -0.2503
H 3.2870 -1.1312 0.8788
H -1.4518 0.2075 0.7541
H 0.2577 -3.0488 -1.5987
C 2.8241 -0.3595 0.2661
H 0.6822 1.4384 3.2443
H -1.6124 -1.9848 -2.8440
C 0.4187 -2.1516 -2.2024
C 0.8799 1.2590 1.1168
H -1.7518 1.3183 -1.9139
H 0.5959 2.3004 0.9685
N -0.4858 -1.4799 2.4428
C -1.4789 -1.0799 -0.9044
C 0.2391 0.8484 2.4453
H -0.8301 1.0416 2.4315
O -1.9834 2.5623 0.9617
C -0.8945 -1.3853 -2.2827
H -1.2480 -1.9032 -0.2260
H 2.3881 -0.6985 3.6100
N -1.6414 1.3513 -0.9160
H -2.2048 4.4350 -0.9648
N 0.4332 -0.5538 2.7689
S 2.6907 1.1910 1.2072
H -3.7625 3.6571 -0.7292
H 0.7948 1.0669 -0.9846
H 2.4641 -2.0116 -1.6323
H 0.7001 -2.4946 -3.2001
N 0.0211 -2.6300 2.7437
H -0.7481 -0.4671 -2.8637
H -2.7844 3.2511 -2.1533
H -2.5675 -1.0275 -0.9595
C 1.4261 -0.7975 -0.2126
H 3.4727 -0.1651 -0.5867
H 1.8229 -0.5240 -2.2951
C 1.4976 -1.1941 3.2705

Rotational constants (GHz): 0.401, 0.275, 0.242

**CC(=O)N[C@H]1CCCC[C@H]2CS[C@@H](Cn3cnnn3)[C@H]21, C13H21N5OS**

41
C13H21N5OS
H -3.3357 0.8678 1.5898
C 2.4127 -3.6848 -1.1698
C -1.5603 -0.1838 1.0562
N 0.0138 1.2056 -1.1022
N 2.6265 -4.9588 -0.9310
S -0.6932 -2.1261 -0.6312
H -0.9092 1.5924 -1.1760
C 0.6115 0.7691 -2.2418
H -2.5009 2.8812 2.3960
H -1.7944 -0.7986 1.9301
H -1.1509 3.3818 0.3387
N 2.2835 -3.9574 0.9795
C 0.4267 -1.5193 0.6785
N 2.2046 -3.0512 -0.0088
H 2.4032 -3.1966 -2.1273
H 1.1582 2.1795 1.9261
C -2.0219 -0.9772 -0.1760
H -2.2176 -0.3178 -1.0209
H 1.2667 3.0566 0.4127
N 2.5390 -5.0925 0.4179
H -2.9322 -1.5343 0.0376
H -0.6538 -0.0897 -3.6973
C -0.2219 0.8895 -3.4903
H -2.5485 1.5394 0.1957
H 1.6428 0.7844 0.0140
C 1.8784 -1.6626 0.2511
C 0.6409 2.3665 0.9816
H 2.0771 -1.1097 -0.6649
H -1.0268 1.6163 -3.3953
C -1.7131 2.2139 2.0438
H 0.4223 1.1599 -4.3212
H -0.4746 3.9588 1.8359
C -0.6910 3.0483 1.2748
H -1.2555 1.7803 2.9376
C -0.0220 -0.0947 1.0441
H 0.2757 -2.1539 1.5537
H 2.5392 -1.3102 1.0438
O 1.7332 0.2852 -2.2584
C 0.6038 1.0419 0.2136
H 0.3159 0.0798 2.0704
C -2.3525 1.1212 1.1891

Rotational constants (GHz): 0.538, 0.214, 0.193